Tautomers, computed (isolated molecules, 298.15 K, ±0.7 kcal/mol):

tautomer A	tautomer B	ΔH (A to B) (kcal/mol)	ΔG (A to B) (kcal/mol)
CS(=O)(=O)CNC(O)=C(C=O)C=C(N)O	CS(=O)(=O)CNC(=O)C(C=O)CC(N)=O	-26.6	-28.2
CS(=O)(=O)CNC(=O)C(=CO)CC(=N)O	CS(=O)(=O)CNC(=O)C(C=O)CC(N)=O	-11.8	-13.1
CS(=O)(=O)CN=C(O)C(C=O)CC(N)=O	CS(=O)(=O)CNC(=O)C(C=O)CC(N)=O	-10.0	-11.4
CS(=O)(=O)CNC(=O)C(C=O)C=C(N)O	CS(=O)(=O)CNC(=O)C(C=O)CC(N)=O	-21.1	-22.4
CS(=O)(=O)CN=C(O)C(CS(C)(=O)=O)C1CC1	CS(=O)(=O)CNC(=O)C(CS(C)(=O)=O)C1CC1	-15.8	-15.6
CS(=O)(=O)CNC(O)=C(CS(C)(=O)=O)C1CC1	CS(=O)(=O)CNC(=O)C(CS(C)(=O)=O)C1CC1	-22.0	-21.7
CS(=O)(=O)CN=C(O)CCC#N	CS(=O)(=O)CNC(=O)CCC#N	-10.4	-11.4
CS(=O)(=O)CNC(O)=CCC#N	CS(=O)(=O)CNC(=O)CCC#N	-24.3	-24.7
CSC(C)=C(O)NCC1CC1	CSC(C)C(=O)NCC1CC1	-21.5	-20.6
CSC(C)C(O)=NCC1CC1	CSC(C)C(=O)NCC1CC1	-14.1	-14.3
CSC(CC(C)(C)C)C(O)=NC=C(O)O	CSC(CC(C)(C)C)C(=O)NCC(=O)O	-34.0	-34.1
CSC(CC(C)(C)C)=C(O)NCC(=O)O	CSC(CC(C)(C)C)C(=O)NCC(=O)O	-18.9	-19.2
CSC(CC(C)(C)C)=C(O)NC=C(O)O	CSC(CC(C)(C)C)C(=O)NCC(=O)O	-44.4	-44.4
CSC(CC(C)(C)C)C(=O)NC=C(O)O	CSC(CC(C)(C)C)C(=O)NCC(=O)O	-18.9	-19.7
CSC(C=C(C)O)C(=O)NCS(C)(=O)=O	CSC(CC(C)=O)C(=O)NCS(C)(=O)=O	-10.6	-11.4
CSC(C=C(C)O)C(O)=NCS(C)(=O)=O	CSC(CC(C)=O)C(=O)NCS(C)(=O)=O	-21.7	-23.4
CSC(CC(C)=O)=C(O)NCS(C)(=O)=O	CSC(CC(C)=O)C(=O)NCS(C)(=O)=O	-18.3	-19.3
CSC(C=C(C)O)=C(O)NCS(C)(=O)=O	CSC(CC(C)=O)C(=O)NCS(C)(=O)=O	-27.1	-27.8
CSC(CC(C)C)=C(O)NCS(C)(=O)=O	CSC(CC(C)C)C(=O)NCS(C)(=O)=O	-20.1	-19.8
CSC(CC(C)C)C(O)=NCS(C)(=O)=O	CSC(CC(C)C)C(=O)NCS(C)(=O)=O	-13.4	-14.0
CSC(CCO)=C(O)NCC(F)(F)F	CSC(CCO)C(=O)NCC(F)(F)F	-19.5	-19.1
CSC(CCO)C(O)=NCC(F)(F)F	CSC(CCO)C(=O)NCC(F)(F)F	-16.5	-15.8